Calculated bond dissociation enthalpies of C#CCC=NCCc1ccccc1 (isolated molecules, 298.15 K, from a machine-learned potential, ±0.6 kcal/mol)

bond: radicals formed, bond dissociation enthalpy (kcal/mol)
C-C: C#CCC=N[CH2] + [CH2]c1ccccc1, 67.7
C-N: C#CCC=[N] + [CH2]Cc1ccccc1, 77.9
C-C: C#C[CH2] + [CH]=NCCc1ccccc1, 79.2
C-H: C#C[CH]C=NCCc1ccccc1 + [H], 80.9
C-H: C#CCC=N[CH]Cc1ccccc1 + [H], 87.5
C-H: C#CCC=NC[CH]c1ccccc1 + [H], 90.5
C-H: C#CC[C]=NCCc1ccccc1 + [H], 98.9
C-C: C#CCC=NC[CH2] + [c]1ccccc1, 104.4
C-H: C#CCC=NCCc1[c]cccc1 + [H], 112.3
C-H: C#CCC=NCCc1c[c]ccc1 + [H], 112.4
C-H: C#CCC=NCCc1cc[c]cc1 + [H], 112.8
C-C: [C]#C + [CH2]C=NCCc1ccccc1, 113.4
C-H: [C]#CCC=NCCc1ccccc1 + [H], 133.3